Calculated reaction enthalpies from bond strengths (isolated molecules, 298.15 K, bond dissociation enthalpies in kcal/mol, machine-learned potential, ±0.5 kcal/mol)

FC(F)(F)COCCl + hydrogen sulfide, S -> SCOCCl + fluoroform, FC(F)F: ΔH 5.6 kcal/mol
  broken: C-C in FC(F)(F)COCCl 95.3, S-H in hydrogen sulfide, S 90.9
  formed: C-S in SCOCCl 74.0, C-H in fluoroform, FC(F)F 106.6

FC(F)(F)c1ccc(COCC2CCC2)cc1 + methane, C -> CCc1ccc(C(F)(F)F)cc1 + hydroxymethylcyclobutane, OCC1CCC1: ΔH -4.6 kcal/mol
  broken: C-O in FC(F)(F)c1ccc(COCC2CCC2)cc1 72.8, C-H in methane, C 104.7
  formed: C-C in CCc1ccc(C(F)(F)F)cc1 77.8, O-H in hydroxymethylcyclobutane, OCC1CCC1 104.3

FCOCBr + hydrogen fluoride, F -> FCBr + OCF: ΔH 6.5 kcal/mol
  broken: C-O in FCOCBr 83.9, F-H in hydrogen fluoride, F 136.3
  formed: C-F in FCBr 109.5, O-H in OCF 104.2

N#CCCOCCl + bromine, BrBr -> N#CCBr + ClCOCBr: ΔH -0.5 kcal/mol
  broken: C-C in N#CCCOCCl 81.1, Br-Br in bromine, BrBr 46.0
  formed: C-Br in N#CCBr 58.0, C-Br in ClCOCBr 69.6